**Conformers of NC[C@@H]1CNCCC[C@H]1OC1(O)CCCCCC1, calculated (gas phase, atoms numbered as in the SMILES, hydrogens last, ±0.4 kJ/mol)**

| conformer | shape | ΔE (kJ/mol) |
| --- | --- | --- |
| 1 | H19-N1-C2-C3 71°; N1-C2-C3-C4 -159°; C8-C9-O10-C11 -106°; C9-O10-C11-O12 50°; O10-C11-O12-H34 63°; hydrogen bond N1-H···O10 2.15 Å | 0.0 |
| 2 | H19-N1-C2-C3 -67°; N1-C2-C3-C4 -180°; C8-C9-O10-C11 80°; C9-O10-C11-O12 68°; O10-C11-O12-H34 31°; hydrogen bond O12-H···N1 1.89 Å | 1.8 |
| 3 | H19-N1-C2-C3 -63°; N1-C2-C3-C4 77°; C8-C9-O10-C11 -152°; C9-O10-C11-O12 -69°; O10-C11-O12-H34 -60°; hydrogen bond N1-H···N5 2.27 Å | 3.8 |
| 4 | H19-N1-C2-C3 -159°; N1-C2-C3-C4 -60°; C8-C9-O10-C11 -92°; C9-O10-C11-O12 58°; O10-C11-O12-H34 -79° | 8.4 |
| 5 | H19-N1-C2-C3 76°; N1-C2-C3-C4 66°; C8-C9-O10-C11 -74°; C9-O10-C11-O12 72°; O10-C11-O12-H34 63° | 10.3 |